## Computed reaction energies (gas phase, 298.15 K, from a machine-learned potential, ±0.6 kcal/mol)

reaction: heat of reaction (kcal/mol)
- Cc1cnnc(C=O)c1 + O[N+](=O)[O-] ⇌ Cc1cnnc(C=O)c1[N+](=O)[O-] + O: -20.1
- Cc1cnnc(C=O)c1 + C ⇌ C=O + Cc1cnnc(C)c1: 10.0
- Cc1cnncn1 + O[N+](=O)[O-] ⇌ Cc1ncnnc1[N+](=O)[O-] + O: -23.0
- Cc1cnncn1 + O[N+](=O)[O-] ⇌ Cc1cnnc([N+](=O)[O-])n1 + O: -21.7